# Enthalpies of isomers (computed, isolated molecules, 298.15 K, from a machine-learned potential, ±1 kJ/mol)

## C11H13NO3

isomer: ΔH relative to the lowest isomer listed (kJ/mol)
Nc1ccc([C@H]2C(=O)OC[C@@H]2CO)cc1: 0.0
Nc1ccc([C@H]2C(=O)OC[C@H]2CO)cc1: 3.1

## C13H21N4OPS3

CP(C)c1nnoc1/N=C/[C@]12CS[C@H](CN)C[C@]1(C)SCS2: 0.0
CP(C)c1nnoc1/N=C/[C@]12CS[C@@H](CN)C[C@@]1(C)SCS2: 4.9
CP(C)c1nnoc1/N=C\[C@]12CS[C@H](CN)C[C@@]1(C)SCS2: 16.0
CP(C)c1nnoc1/N=C/[C@]12CS[C@@H](CN)C[C@]1(C)SCS2: 19.9

## C5H9BN2O3

CC(=O)N/C=C\C=N\B(O)O: 0.0
CC(=O)N/C=C/C=N/B(O)O: 18.9
CC(=O)N/C=C/C=N\B(O)O: 23.6
CC(=O)N/C=C\C=N/B(O)O: 32.1

## C19H25NO2S

C#Cc1scc(CO)c1C(=O)[C@]1(NC)CC[C@H]2CCCC[C@@H]2C1: 0.0
C#Cc1scc(CO)c1C(=O)[C@]1(NC)CC[C@@H]2CCCC[C@@H]2C1: 5.7
C#Cc1scc(CO)c1C(=O)[C@]1(NC)CC[C@@H]2CCCC[C@H]2C1: 10.8
C#Cc1scc(CO)c1C(=O)[C@]1(NC)CC[C@H]2CCCC[C@H]2C1: 34.5

## C8H11NO2

C#C[C@H](O)/C=C\C(=O)N(C)C: 0.0
C#C[C@H](O)/C=C/C(=O)N(C)C: 6.5

## C7H8O

Cc1ccccc1O: 0.0
C=Cc1cocc1C: 125.2
C#C/C=C(\O)CC=C: 266.0
C#CC/C(O)=C/C=C: 277.7

## C10H12O3

CC#C[C@H]1CC[C@H](C(=O)OC)C1=O: 0.0
CC#C[C@H]1CC[C@@H](C(=O)OC)C1=O: 2.2

## C9H14O4

CC(C)(C)[C@H]1C[C@@H](C(=O)O)C(=O)O1: 0.0
CC(C)(C)[C@H]1C[C@H](C(=O)O)C(=O)O1: 2.4